# Calculated geometry of CC(=O)NC=C=CC1CCC1, C9H13NO (isolated molecules, Å, at the energy minimum)

24
CC(=O)NC=C=CC1CCC1
C 3.364 -0.097 2.907
C 3.204 0.090 1.420
O 4.065 0.603 0.731
N 2.024 -0.365 0.899
C 1.732 -0.270 -0.471
C 0.613 -0.697 -1.002
C -0.511 -1.098 -1.542
C -1.729 -0.242 -1.682
C -1.734 1.189 -1.111
C -3.209 0.973 -0.708
C -2.960 -0.549 -0.787
H 2.477 -0.506 3.386
H 4.206 -0.763 3.082
H 3.604 0.866 3.351
H 1.344 -0.782 1.507
H 2.524 0.186 -1.048
H -0.582 -2.119 -1.909
H -2.045 -0.229 -2.728
H -1.495 2.006 -1.787
H -1.087 1.250 -0.236
H -3.887 1.303 -1.493
H -3.540 1.381 0.244
H -3.743 -1.184 -1.196
H -2.636 -0.946 0.175

Rotational constants (GHz): 2.592, 0.404, 0.387